# Molecules in contact, calculated (gas phase, best geometry found, against the relaxed molecules far apart, ±0.4 kJ/mol)

pair: binding energy (kJ/mol); closest contact
C1=NC1 with acetylene (C#C): 12.8; N···H 2.29 Å
CP(C)/C=C/N with thiophene (c1ccsc1): 18.0; H···C 2.61 Å
CC(C)=C=O with ethanol (CCO): 18.1; C···H 2.27 Å
C=COCF with formamide (NC=O): 21.8; H···O 2.33 Å
C/N=N/CCO with acetaldehyde (CC=O): 21.8; H···O 2.59 Å
methylammonium (C[NH3+]) with [SiH4]: 22.9; H···H 1.78 Å
methoxide (C[O-]) with methane (C): 24.9; O···H 2.00 Å
C=CCC(N)=S with toluene (Cc1ccccc1): 26.7; H···C 2.50 Å
C=C=CCO with pyrrole (c1cc[nH]c1): 27.8; O···H 2.01 Å
CN(C)CP with c1cnc[nH]1: 36.7; N···H 1.92 Å
NCCN with pyrrole (c1cc[nH]c1): 37.5; N···H 1.97 Å
C[C@@H](O)[C@@H](O)Br with methylamine (CN): 43.4; H···N 1.73 Å